# Proton affinities, computed (isolated molecules, 298.15 K, ±0.02 eV)

## CC(=O)NN1CCN(C(=O)O)CC1

ion formed: atom | proton affinity (eV)
CC(=O)N[NH+]1CCN(C(=O)O)CC1: N | 9.557
CC(=[OH+])NN1CCN(C(=O)O)CC1: O | 9.352
CC(=O)NN1CCN(C(O)=[OH+])CC1: O | 9.251

## N#Cc1ccc(C=CCO)cc1

[NH+]#Cc1ccc(C=CCO)cc1: N | 8.657
N#Cc1ccc(C=CC[OH2+])cc1: O | 8.090

## O=CCOC(=O)c1cccc([N+](=O)[O-])c1

O=CCOC(=[OH+])c1cccc([N+](=O)[O-])c1: O | 8.480
O=CC[OH+]C(=O)c1cccc([N+](=O)[O-])c1: O | 7.745

## N#COCc1cnc[nH]1

N#COCc1c[nH+]c[nH]1: N | 9.529

## CC(C)(C)S(C)(=O)=O

CC(C)(C)S(C)(=O)=[OH+]: O | 8.586

## CCc1cc(O)on1

CCc1cc(O)o[nH+]1: N | 9.192
CCc1cc([OH2+])on1: O | 6.888

## O=C1CC(C(F)(F)F)CCN1

[OH+]=C1CC(C(F)(F)F)CCN1: O | 9.179